**Vibrations of CCC1=C[C@@H]1O, C5H8O, computed (gas phase, harmonic)**

Harmonic vibrations (cm^-1): 61, 151, 188, 251, 280, 368, 478, 591, 719, 737, 800, 915, 981, 1019, 1042, 1081, 1106, 1120, 1229, 1267, 1293, 1370, 1419, 1423, 1479, 1506, 1512, 1786, 3040, 3045, 3072, 3123, 3126, 3146, 3259, 3827
Zero-point energy: 74.1 kcal/mol
Entropy at 298.15 K (vibrations below 60 cm^-1 counted as 60): 344.3 J/(mol K)
Rotational constants (GHz): 9.392, 1.960, 1.782